Computed conformers of C#C[C@]12C[C@@H](C(F)(F)F)[C@H]1CSCS2 (isolated molecules, atoms numbered as in the SMILES, hydrogens last, ±0.1 kcal/mol)

conformer	shape	energy above the lowest (kcal/mol)
1	C4-C5-C6-F7 47°	0.00
2	C4-C5-C6-F7 169°	4.36